Reaction energies, calculated (isolated molecules, 298.15 K, machine-learned potential, ±0.6 kcal/mol)

reaction	type	ΔH (kcal/mol)	Gibbs energy of reaction (kcal/mol)
CC(=O)CNC[N+](=O)[O-] + C#N (hydrogen cyanide) = CC(O)(C#N)CNC[N+](=O)[O-]	addition of hydrogen cyanide to the carbonyl group	-9.6	2.1
CC(=O)CNC[N+](=O)[O-] + NO (hydroxylamine) = CC(CNC[N+](=O)[O-])=NO + O (water)	oxime formation	-10.5	-8.8
CC(=O)CNC[N+](=O)[O-] + CO (methanol) = COC(C)(O)CNC[N+](=O)[O-]	addition of methanol to the carbonyl group	-11.5	2.4
CC(=O)CNC[N+](=O)[O-] + ClCl (chlorine) = O=C(CCl)CNC[N+](=O)[O-] + Cl (hydrogen chloride)	chlorination of a saturated carbon	-23.7	-22.8